## Enthalpies of isomers of C9H9NS (calculated, gas phase, 298.15 K, ±2 kJ/mol)

isomer	ΔH relative to the lowest isomer listed (kJ/mol)
C/C(=C/c1cccs1)CC#N	100
C#C[C@H](S)Cc1ccncc1	215
C=C[C@H](C#CC)S/C=C\C#N	325
C#Cc1cccc(NCS)c1	197
Nc1ccc(C=C=CS)cc1	163
C=CCC(=S)c1ccncc1	150
C#CCNc1cccc(S)c1	217
C#CC/C=N/Cc1cccs1	279
Cc1ccc2c(S)c[nH]c2c1	0
N#CCc1cccc(CS)c1	44
N#CC[C@H](S)c1ccccc1	45
N#CCSCc1ccccc1	54